Enthalpies of isomers, computed (isolated molecules, 298.15 K)

**C6H9FO (±0.18 kcal/mol)**

isomer: ΔH relative to the lowest isomer listed (kcal/mol)
- OC/C(=C/F)C1CC1: 0.3
- OC/C(=C\F)C1CC1: 0.0

**C11H12O5 (±0.7 kcal/mol)**

- COc1ccc(CC(=O)OOC(C)=O)cc1: 61.1
- COC(=O)COc1cccc(OC(C)=O)c1: 12.4
- COc1cccc(C(=O)OCOC(C)=O)c1: 4.2
- COC(=O)[C@H](COc1ccccc1)C(=O)O: 3.2
- CC(=O)Oc1ccc(CO)c(OC(C)=O)c1: 0.0

**C8H10ClNS (±0.5 kcal/mol)**

- C/N=C(\CCCl)c1cccs1: 19.0
- CSCNc1cccc(Cl)c1: 8.6
- ClCCSCc1ccncc1: 8.3
- CSC[C@H](Cl)c1ccncc1: 7.9
- NCSCc1ccc(Cl)cc1: 5.8
- C[C@H](CS)c1ncccc1Cl: 3.4
- N[C@H](CS)c1ccc(Cl)cc1: 2.7
- CSc1c(Cl)ccc(N)c1C: 1.3
- Nc1ccc(C[C@H](S)Cl)cc1: 0.0

**C15H24N2O3S2 (±0.3 kcal/mol)**

- O=C(N[C@H]1N[C@H]2CCCC[C@H]2[C@@H](C(=O)O)S1)[C@@H]1CCCSC1: 5.2
- O=C(N[C@H]1N[C@H]2CCCC[C@@H]2[C@@H](C(=O)O)S1)[C@@H]1CCCSC1: 0.0

**C9H14O2 (±0.2 kcal/mol)**

- C=CC/C=C\[C@H](O)CC(C)=O: 0.8
- C=CC/C=C/[C@H](O)CC(C)=O: 0.0

**C20H19N (±0.3 kcal/mol)**

- CC(C)c1ccc2ccc(/C=N\c3ccccc3)cc2c1: 5.1
- CC(C)c1ccc2ccc(/C=N/c3ccccc3)cc2c1: 0.0

**C3H4F3NO3S (±0.5 kcal/mol)**

- CSN(OC(F)(F)F)C(=O)O: 29.6
- C[S@](=O)N(C(=O)O)C(F)(F)F: 4.7
- O=C(O)[C@H](NS)OC(F)(F)F: 0.0

**C7H17NO2 (±0.5 kcal/mol)**

- COCC[C@H](CO)N(C)C: 20.1
- COCC[C@H](CN)COC: 18.6
- CCCOCOCN(C)C: 16.4
- CCC(CCN)(OC)OC: 7.4
- COC(N)(CC(C)C)OC: 1.2
- CC(C)(C)COCOCN: 0.0